Conformers (calculated, isolated molecules, atoms numbered as in the SMILES, hydrogens last, ±0.4 kJ/mol)

**C=C[C@@H](S)C[C@H](C=C)N(C)C**

| conformer | shape | ΔE (kJ/mol) |
| --- | --- | --- |
| 1 | C1-C2-C3-S4 121°; C2-C3-S4-H16 -55°; C2-C3-C5-C6 64°; C3-C5-C6-C7 -178°; C5-C6-C7-C8 -4° | 0.00 |
| 2 | C1-C2-C3-S4 114°; C2-C3-S4-H16 66°; C2-C3-C5-C6 173°; C3-C5-C6-C7 -65°; C5-C6-C7-C8 119° | 3.74 |
| 3 | C1-C2-C3-S4 112°; C2-C3-S4-H16 170°; C2-C3-C5-C6 162°; C3-C5-C6-C7 -166°; C5-C6-C7-C8 127° | 4.39 |
| 4 | C1-C2-C3-S4 -119°; C2-C3-S4-H16 -156°; C2-C3-C5-C6 176°; C3-C5-C6-C7 -51°; C5-C6-C7-C8 119° | 4.50 |
| 5 | C1-C2-C3-S4 119°; C2-C3-S4-H16 170°; C2-C3-C5-C6 63°; C3-C5-C6-C7 -177°; C5-C6-C7-C8 -2° | 4.56 |

**C=C[C@@H](S)C[C@@H](C=C)OC**

| conformer | shape | ΔE (kJ/mol) |
| --- | --- | --- |
| 1 | C1-C2-C3-S4 -1°; C2-C3-S4-H15 64°; C2-C3-C5-C6 168°; C3-C5-C6-C7 -180°; C5-C6-C7-C8 -119° | 0.00 |
| 2 | C1-C2-C3-S4 113°; C2-C3-S4-H15 -53°; C2-C3-C5-C6 56°; C3-C5-C6-C7 160°; C5-C6-C7-C8 -123° | 3.29 |
| 3 | C1-C2-C3-S4 115°; C2-C3-S4-H15 -53°; C2-C3-C5-C6 60°; C3-C5-C6-C7 57°; C5-C6-C7-C8 102° | 3.67 |
| 4 | C1-C2-C3-S4 -119°; C2-C3-S4-H15 -53°; C2-C3-C5-C6 176°; C3-C5-C6-C7 178°; C5-C6-C7-C8 108° | 5.62 |
| 5 | C1-C2-C3-S4 121°; C2-C3-S4-H15 76°; C2-C3-C5-C6 -39°; C3-C5-C6-C7 -178°; C5-C6-C7-C8 -118° | 6.13 |

**C=C[C@@H](S)C[C@H](C=C)OC**

| conformer | shape | ΔE (kJ/mol) |
| --- | --- | --- |
| 1 | C1-C2-C3-S4 121°; C2-C3-S4-H15 -56°; C2-C3-C5-C6 61°; C3-C5-C6-C7 180°; C5-C6-C7-C8 119° | 0.00 |
| 2 | C1-C2-C3-S4 -107°; C2-C3-S4-H15 -162°; C2-C3-C5-C6 70°; C3-C5-C6-C7 -177°; C5-C6-C7-C8 119° | 8.05 |
| 3 | C1-C2-C3-S4 116°; C2-C3-S4-H15 -57°; C2-C3-C5-C6 -74°; C3-C5-C6-C7 -177°; C5-C6-C7-C8 118° | 9.21 |
| 4 | C1-C2-C3-S4 116°; C2-C3-S4-H15 -50°; C2-C3-C5-C6 -179°; C3-C5-C6-C7 -158°; C5-C6-C7-C8 124° | 9.26 |
| 5 | C1-C2-C3-S4 109°; C2-C3-S4-H15 -52°; C2-C3-C5-C6 59°; C3-C5-C6-C7 47°; C5-C6-C7-C8 110° | 10.98 |